Geometry (computed, gas phase, Å, at the energy minimum):

26
C9H14FNSi
H 0.16 -2.48 1.85
H -2.24 -1.76 -0.03
H 0.91 3.81 2.18
C 1.50 1.76 1.87
F -1.28 1.13 -2.06
H -2.30 2.36 -0.85
H 2.36 1.81 2.54
Si 0.19 -1.29 -0.32
H 1.81 -2.17 1.32
H 0.87 -3.48 0.59
H 0.98 -0.56 -2.54
H 2.34 -0.98 -1.49
H -2.44 0.62 -0.51
C 0.24 0.45 0.44
H -1.89 -1.28 -1.70
C 0.82 -2.47 0.98
C 0.70 2.88 1.67
H -1.47 -2.89 -1.13
H 1.39 -2.25 -2.26
N 1.29 0.59 1.28
C -1.75 1.42 -0.79
H -1.02 3.60 0.60
C 1.33 -1.27 -1.79
C -0.61 1.54 0.17
C -0.37 2.76 0.80
C -1.52 -1.84 -0.84

Structure: C[Si](C)(C)c1ncccc1CF

24
C12H10FN
C 1.62 1.37 1.41
N 1.01 3.76 0.16
H -0.96 -1.57 -2.81
H 2.36 4.66 1.42
C 0.45 2.63 -0.19
H -1.39 -2.66 1.30
H -0.30 -0.56 1.96
H 1.87 0.43 1.89
C 0.69 1.37 0.38
H -3.02 -3.36 -1.37
C -0.44 -0.78 0.91
H 2.98 2.55 2.60
H -1.55 -3.92 -2.15
C -0.21 -0.16 -1.39
C -0.82 -1.35 -1.76
C -1.26 -2.27 -0.81
C -0.00 0.14 -0.04
H -1.85 -4.30 -0.46
F -0.45 2.72 -1.17
H 0.12 0.53 -2.15
C -1.96 -3.53 -1.22
C 2.24 2.55 1.81
C 1.91 3.72 1.15
C -1.05 -1.96 0.54

Structure: Cc1ccc(-c2cccnc2F)cc1

25
C12H11NO
C 1.55 -2.33 0.34
H -2.84 4.46 -0.60
C -0.90 3.68 -0.10
H 0.59 -3.00 -1.45
C 2.34 -3.59 0.55
C 1.64 -1.27 1.24
N -2.82 2.40 -0.71
H -0.76 -0.98 -1.75
H 2.31 -1.34 2.09
H 3.28 -3.38 1.06
C -0.09 -1.05 -0.91
H 0.96 0.69 1.79
C -0.75 1.27 -0.19
O -2.75 0.14 -0.81
C 0.01 0.01 -0.01
C -2.22 3.58 -0.47
C 0.89 -0.11 1.07
C -2.11 1.30 -0.57
C -0.16 2.50 0.04
H 0.88 2.54 0.32
H -0.45 4.64 0.08
C 0.68 -2.19 -0.74
H 1.79 -4.30 1.16
H 2.56 -4.07 -0.40
H -3.65 0.39 -1.02

Structure: Cc1ccc(-c2cccnc2O)cc1

25
C12H11NS
H -3.45 2.58 2.14
N 1.60 -3.25 -1.00
H 3.51 -1.20 -2.86
C -2.18 0.91 0.46
H -2.02 3.47 2.66
C -1.37 -0.05 -0.15
C 0.57 1.10 0.67
C 2.73 -1.49 -2.17
H 0.20 2.86 1.83
H 1.65 1.17 0.76
C -0.24 2.05 1.27
C 0.90 -0.96 -0.69
H 3.16 -3.60 -2.28
C 0.81 -2.34 -0.43
C 1.89 -0.55 -1.58
H -2.75 3.80 1.09
S -0.38 -2.94 0.73
C -2.51 3.01 1.80
H 2.00 0.50 -1.80
H -1.82 -0.86 -0.70
C 2.54 -2.83 -1.85
H 0.06 -4.20 0.61
H -3.26 0.82 0.37
C -1.63 1.97 1.17
C 0.02 0.03 -0.05

Structure: Cc1ccc(-c2cccnc2S)cc1